## Enthalpies of isomers of C14H16N6O3, computed (isolated molecules, 298.15 K, ±0.014 eV)

isomer: enthalpy above the lowest of these (eV)
COC(=O)c1nc(CC[C@@H]2NCN[C@H]2C=O)c2ccnnc2n1: 0.000
COC(=O)c1nc(CC[C@@H]2NCN[C@@H]2C=O)c2ccnnc2n1: 0.097